**Reaction energies, calculated (gas phase, 298.15 K, from a machine-learned potential, ±3 kJ/mol)**

| reaction | type | heat of reaction (kJ/mol) | ΔG (kJ/mol) |
| --- | --- | --- | --- |
| CSc1ccnc(S(C)(=O)=O)n1 + O[N+](=O)[O-] (nitric acid) -> CSc1cc([N+](=O)[O-])nc(S(C)(=O)=O)n1 + O (water) | nitration of the aromatic ring with nitric acid | -106 | -100 |
| CSc1ccnc(S(C)(=O)=O)n1 + ClCl (chlorine) -> CSc1ccnc(S(=O)(=O)CCl)n1 + Cl (hydrogen chloride) | chlorination of a saturated carbon | -94 | -91 |
| CSc1ccnc(SC)n1 + O[N+](=O)[O-] (nitric acid) -> CSc1cc([N+](=O)[O-])nc(SC)n1 + O (water) | nitration of the aromatic ring with nitric acid | -115 | -109 |
| CSc1ccnc(SC)n1 + OO (hydrogen peroxide) -> CSc1ccnc(S(C)=O)n1 + O (water) | oxidation of the sulfur atom with hydrogen peroxide | -184 | -179 |
| CSc1nccc(C#N)n1 + OO (hydrogen peroxide) -> CS(=O)c1nccc(C#N)n1 + O (water) | oxidation of the sulfur atom with hydrogen peroxide | -174 | -169 |
| CSc1nccc(C#N)n1 + O[N+](=O)[O-] (nitric acid) -> CSc1nc(C#N)cc([N+](=O)[O-])n1 + O (water) | nitration of the aromatic ring with nitric acid | -103 | -97 |
| CSc1nccc(C(N)=O)n1 + O[N+](=O)[O-] (nitric acid) -> CSc1ncc([N+](=O)[O-])c(C(N)=O)n1 + O (water) | nitration of the aromatic ring with nitric acid | -77 | -71 |